Calculated positions (Å), relaxed molecules. Atoms in the order of the SMILES, hydrogens last

CC(=O)NBCc1cccs1

| atom | x (Å) | y (Å) | z (Å) |
| --- | --- | --- | --- |
| C1 | 2.89 | -0.96 | 1.95 |
| C2 | 1.72 | -0.02 | 1.86 |
| O3 | 1.50 | 0.82 | 2.71 |
| N4 | 0.88 | -0.14 | 0.76 |
| B5 | 0.96 | -1.00 | -0.35 |
| C6 | -0.13 | -0.93 | -1.48 |
| C7 | -1.28 | -0.01 | -1.22 |
| C8 | -1.39 | 1.32 | -1.51 |
| C9 | -2.60 | 1.90 | -1.03 |
| C10 | -3.39 | 1.00 | -0.39 |
| S11 | -2.67 | -0.56 | -0.36 |
| H12 | 3.54 | -0.84 | 1.09 |
| H13 | 2.55 | -1.99 | 1.96 |
| H14 | 3.43 | -0.74 | 2.86 |
| H15 | 0.12 | 0.53 | 0.81 |
| H16 | 1.86 | -1.78 | -0.42 |
| H17 | 0.38 | -0.62 | -2.40 |
| H18 | -0.49 | -1.95 | -1.69 |
| H19 | -0.63 | 1.87 | -2.05 |
| H20 | -2.87 | 2.94 | -1.17 |
| H21 | -4.36 | 1.16 | 0.06 |

Angles: C1–C2–O3 122°, C1–C2–N4 118°, O3–C2–N4 120°, C2–N4–B5 130°, N4–B5–C6 120°, B5–C6–C7 116°, C6–C7–C8 129°, C6–C7–S11 121°, C8–C7–S11 111°, C7–C8–C9 113°, C8–C9–C10 113°, C9–C10–S11 111°, C7–S11–C10 92°

CC(C)CC(O)(O)C(=O)O

| atom | x (Å) | y (Å) | z (Å) |
| --- | --- | --- | --- |
| C1 | 0.49 | 0.52 | -2.52 |
| C2 | 0.48 | -0.16 | -1.16 |
| C3 | 1.71 | 0.24 | -0.35 |
| C4 | -0.84 | 0.16 | -0.46 |
| C5 | -1.08 | -0.54 | 0.87 |
| O6 | -2.43 | -0.28 | 1.22 |
| O7 | -0.84 | -1.90 | 0.76 |
| C8 | -0.24 | -0.01 | 2.05 |
| O9 | 0.26 | -0.74 | 2.86 |
| O10 | -0.19 | 1.32 | 2.11 |
| H11 | 0.46 | 1.61 | -2.40 |
| H12 | 1.40 | 0.28 | -3.07 |
| H13 | -0.36 | 0.23 | -3.12 |
| H14 | 0.51 | -1.24 | -1.31 |
| H15 | 2.61 | 0.07 | -0.93 |
| H16 | 1.80 | -0.33 | 0.57 |
| H17 | 1.67 | 1.30 | -0.10 |
| H18 | -0.94 | 1.23 | -0.30 |
| H19 | -1.67 | -0.15 | -1.09 |
| H20 | -2.69 | -0.95 | 1.86 |
| H21 | -0.40 | -2.18 | 1.58 |
| H22 | 0.29 | 1.54 | 2.92 |

Angles: C1–C2–C3 111°, C1–C2–C4 109°, C3–C2–C4 113°, C2–C4–C5 116°, C4–C5–O6 106°, C4–C5–O7 111°, C4–C5–C8 115°, O6–C5–O7 111°, O6–C5–C8 105°, O7–C5–C8 108°, C5–C8–O9 122°, C5–C8–O10 113°, O9–C8–O10 124°